## Calculated isomers of C5H6BF3O3 (gas phase, 298.15 K, ±0.01 eV)

| isomer | ΔH relative to the lowest isomer listed (eV) |
| --- | --- |
| O=C[C@@H](/C=C/B(O)O)C(F)(F)F | 0.000 |
| O=C[C@@H](/C=C\B(O)O)C(F)(F)F | 0.013 |